A relaxed molecule: calculated positions (Å); atoms in the order of the SMILES, hydrogens last

COc1ccc([C@@H]2O[C@@H]2c2ccc(C)cc2)cc1

atom x y z
C1 -1.206 3.223 3.216
O2 -1.676 1.892 3.295
C3 -0.887 0.930 2.745
C4 -1.379 -0.375 2.827
C5 -0.649 -1.422 2.295
C6 0.577 -1.194 1.663
C7 1.311 -2.337 1.071
O8 2.554 -2.071 0.422
C9 1.466 -2.512 -0.390
C10 0.901 -1.546 -1.365
C11 1.561 -0.369 -1.691
C12 0.997 0.524 -2.598
C13 -0.233 0.265 -3.194
C14 -0.840 1.225 -4.178
C15 -0.888 -0.925 -2.865
C16 -0.328 -1.821 -1.967
C17 1.061 0.104 1.597
C18 0.338 1.170 2.133
H19 -1.093 3.540 2.178
H20 -0.254 3.339 3.736
H21 -1.959 3.835 3.701
H22 -2.329 -0.541 3.314
H23 -1.037 -2.430 2.365
H24 1.317 -3.244 1.669
H25 1.574 -3.532 -0.749
H26 2.516 -0.156 -1.233
H27 1.522 1.438 -2.844
H28 -0.301 2.170 -4.184
H29 -0.812 0.817 -5.189
H30 -1.883 1.428 -3.935
H31 -1.847 -1.148 -3.315
H32 -0.853 -2.736 -1.721
H33 2.016 0.287 1.127
H34 0.744 2.167 2.067